Computed positions (Å), relaxed molecules. Atoms in the order of the SMILES, hydrogens last

COC1CCCCC1

Bonds of each atom but hydrogen, with their lengths:
C1: O2 1.409, H9 1.085, H10 1.093, H11 1.095
O2: C1 1.409, C3 1.418
C3: O2 1.418, C4 1.517, C8 1.525, H12 1.101
C4: C3 1.517, C5 1.526, H13 1.093, H14 1.090
C5: C4 1.526, C6 1.524, H15 1.091, H16 1.094
C6: C5 1.524, C7 1.523, H17 1.094, H18 1.092
C7: C6 1.523, C8 1.526, H19 1.094, H20 1.091
C8: C3 1.525, C7 1.526, H21 1.091, H22 1.093

atom  x (Å)   y (Å)   z (Å)
C1    -1.723  2.493   0.064
O2    -1.766  1.106   0.310
C3    -0.630  0.411   -0.176
C4    -0.984  -1.064  -0.194
C5    0.188   -1.908  -0.686
C6    1.435   -1.661  0.155
C7    1.787   -0.179  0.174
C8    0.612   0.658   0.673
H9    -2.671  2.904   0.395
H10   -0.917  2.987   0.613
H11   -1.596  2.698   -1.004
H12   -0.426  0.743   -1.206
H13   -1.258  -1.359  0.822
H14   -1.863  -1.210  -0.822
H15   -0.083  -2.965  -0.670
H16   0.404   -1.654  -1.728
H17   1.251   -1.999  1.179
H18   2.273   -2.247  -0.227
H19   2.055   0.140   -0.838
H20   2.663   -0.001  0.800
H21   0.877   1.716   0.664
H22   0.372   0.388   1.705

C[S@](=O)[C@@H](O)[C@@H](O)CCCO

Bonds of each atom but hydrogen, with their lengths:
C1: S2 1.789, H12 1.086, H13 1.086, H14 1.090
S2: C1 1.789, O3 1.495, C4 1.845
O3: S2 1.495
C4: S2 1.845, O5 1.391, C6 1.526, H15 1.090
O5: C4 1.391, H16 0.977
C6: C4 1.526, O7 1.431, C8 1.523, H17 1.095
O7: C6 1.431, H18 0.961
C8: C6 1.523, C9 1.530, H19 1.090, H20 1.091
C9: C8 1.530, C10 1.522, H21 1.091, H22 1.092
C10: C9 1.522, O11 1.418, H23 1.089, H24 1.095
O11: C10 1.418, H25 0.965

Double bond: S2=O3

C4 [C@@H]: H15, O5, C6 clockwise seen from S2
C6 [C@@H]: H17, O7, C8 clockwise seen from C4

atom  x (Å)   y (Å)   z (Å)
C1    0.628   1.477   2.992
S2    1.061   1.923   1.314
O3    0.426   3.249   1.041
C4    -0.114  0.771   0.479
O5    -1.378  1.337   0.610
C6    0.315   0.622   -0.978
O7    1.600   -0.005  -1.042
C8    -0.678  -0.198  -1.791
C9    -1.177  -1.515  -1.193
C10   -0.146  -2.622  -1.025
O11   0.765   -2.401  0.039
H12   -0.453  1.521   3.091
H13   1.106   2.200   3.647
H14   1.004   0.474   3.195
H15   -0.071  -0.194  0.985
H16   -1.233  2.303   0.599
H17   0.379   1.620   -1.424
H18   2.264   0.612   -0.722
H19   -1.542  0.444   -1.963
H20   -0.215  -0.382  -2.762
H21   -1.664  -1.335  -0.233
H22   -1.953  -1.893  -1.862
H23   -0.660  -3.552  -0.787
H24   0.393   -2.773  -1.966
H25   1.346   -1.685  -0.244

COC[C@@H]1C=C[C@H](c2ccc(N)cc2)C=C1

Bonds of each atom but hydrogen, with their lengths:
C1: O2 1.408, H17 1.095, H18 1.094, H19 1.086
O2: C1 1.408, C3 1.408
C3: O2 1.408, C4 1.524, H20 1.097, H21 1.098
C4: C3 1.524, C5 1.499, C16 1.498, H22 1.096
C5: C4 1.499, C6 1.334, H23 1.082
C6: C5 1.334, C7 1.502, H24 1.084
C7: C6 1.502, C8 1.518, C15 1.503, H25 1.096
C8: C7 1.518, C9 1.390, C14 1.396
C9: C8 1.390, C10 1.390, H26 1.083
C10: C9 1.390, C11 1.394, H27 1.084
C11: C10 1.394, N12 1.399, C13 1.397
N12: C11 1.399, H28 1.006, H29 1.007
C13: C11 1.397, C14 1.387, H30 1.083
C14: C8 1.396, C13 1.387, H31 1.083
C15: C7 1.503, C16 1.333, H32 1.082
C16: C4 1.498, C15 1.333, H33 1.085

Double bonds: C5=C6, C15=C16
Aromatic bonds: C8:C9, C8:C14, C9:C10, C10:C11, C11:C13, C13:C14

C7 [C@H]: H25, C8, C15 anticlockwise seen from C6

atom  x (Å)   y (Å)   z (Å)
C1    4.821   1.285   -0.338
O2    4.056   0.459   0.507
C3    2.799   1.029   0.786
C4    2.013   0.073   1.676
C5    1.724   -1.211  0.959
C6    0.495   -1.693  0.768
C7    -0.761  -1.018  1.240
C8    -1.711  -0.751  0.086
C9    -3.026  -1.201  0.106
C10   -3.899  -0.932  -0.942
C11   -3.470  -0.197  -2.046
N12   -4.322  0.025   -3.133
C13   -2.148  0.253   -2.077
C14   -1.287  -0.019  -1.024
C15   -0.463  0.255   1.982
C16   0.765   0.740   2.168
H17   4.982   2.270   0.113
H18   4.332   1.422   -1.307
H19   5.781   0.800   -0.488
H20   2.246   1.212   -0.144
H21   2.929   1.993   1.296
H22   2.664   -0.140  2.531
H23   2.580   -1.750  0.575
H24   0.362   -2.622  0.225
H25   -1.285  -1.697  1.922
H26   -3.380  -1.772  0.956
H27   -4.918  -1.299  -0.906
H28   -4.090  0.842   -3.673
H29   -5.300  0.018   -2.893
H30   -1.795  0.815   -2.933
H31   -0.266  0.339   -1.063
H32   -1.318  0.798   2.364
H33   0.890   1.673   2.707